Geometry, calculated (gas phase, Å, at the energy minimum)

22
C7H11NO3
C 0.369 2.627 0.477
H 1.692 -1.297 -0.194
H 0.439 -1.156 1.727
O -0.987 -1.387 -1.805
H -1.022 -1.613 0.835
H 1.320 3.065 0.190
C -1.131 0.830 2.128
H -1.931 1.288 4.198
H 0.792 -2.743 -3.180
C -1.548 1.069 3.233
H -1.523 0.028 -0.830
O -1.587 0.715 -0.143
H 0.070 3.010 1.454
C -0.587 0.483 0.797
C 0.205 -1.530 -1.549
C -0.134 -0.984 0.820
H 1.308 -1.066 -3.294
H -0.392 2.874 -0.261
C 1.197 -1.909 -2.614
N 0.697 -1.353 -0.306
H 2.171 -2.177 -2.212
O 0.580 1.223 0.530

Structure: C#C[C@](O)(CNC(C)=O)OC

38
C16H18N2OS
N 0.314 0.388 -0.629
C 4.094 -2.878 -0.735
C -3.763 0.653 0.723
C -2.620 0.852 3.001
C -0.967 2.295 2.086
H -4.136 1.436 -1.292
H 1.978 -1.373 0.592
C 3.360 -1.759 -2.571
C 1.563 -0.180 -2.591
C -1.330 1.303 0.959
O 0.346 -0.270 1.556
H -2.984 2.933 2.523
C 2.532 -0.849 -3.278
H -4.311 1.504 1.132
H -0.184 1.006 -1.253
C -0.128 0.398 0.649
H -2.961 0.108 -1.224
C -2.490 0.413 1.538
S -2.023 2.200 -0.473
C 1.362 -0.373 -1.183
C 4.411 -2.581 -2.952
H -1.920 0.286 3.616
H -1.998 2.723 3.970
H -0.124 1.884 2.641
H -3.627 0.688 3.387
C 3.157 -1.947 -1.161
H -4.417 -0.219 0.758
N 4.827 -3.236 -1.831
H -0.686 3.271 1.694
H 4.289 -3.299 0.234
C -2.204 2.320 2.980
H 5.579 -3.899 -1.812
C -3.344 0.984 -0.699
H -2.199 -0.634 1.464
H 0.920 0.520 -3.111
H 2.664 -0.685 -4.339
H 4.881 -2.744 -3.905
C 2.140 -1.240 -0.464

Structure: O=C(Nc1ccc2c[nH]cc2c1)[C@]12CCC[C@H]1CCS2